# Reaction enthalpies from bond strengths (calculated, isolated molecules, 298.15 K, bond dissociation enthalpies in kJ/mol, ±2 kJ/mol)

C#CCC(=O)NCC + hydrogen fluoride, F → CCNC(=O)CF + acetylene, C#C: ΔH 69 kJ/mol
  broken: C-C in C#CCC(=O)NCC 512, F-H in hydrogen fluoride, F 570
  formed: C-F in CCNC(=O)CF 456, C-H in acetylene, C#C 557

C#CCC(=O)NCC#N + methane, C → propyne, C#CC + CC(=O)NCC#N: ΔH 8 kJ/mol
  broken: C-C in C#CCC(=O)NCC#N 511, C-H in methane, C 438
  formed: C-C in propyne, C#CC 528, C-H in CC(=O)NCC#N 413

C#CCC(=O)NCCN + water, O → NCO + C#CCC(=O)NC: ΔH 42 kJ/mol
  broken: C-C in C#CCC(=O)NCCN 325, O-H in water, O 496
  formed: C-O in NCO 387, C-H in C#CCC(=O)NC 392

C#CCC(=O)NCCl + ammonia, N → NCC(=O)NCCl + acetylene, C#C: ΔH 48 kJ/mol
  broken: C-C in C#CCC(=O)NCCl 516, N-H in ammonia, N 449
  formed: C-N in NCC(=O)NCCl 360, C-H in acetylene, C#C 557